Distorted molecules: calculated positions (Å), relaxed positions (Å), forces (kcal/mol/Å, ±0.2) and work on the way back, half of force times distance (kcal/mol); atoms in the order of the SMILES, hydrogens last

CS(=O)(=O)CSSCCl:

| atom | x (Å) | y (Å) | z (Å) | x0 (Å) | y0 (Å) | z0 (Å) | Fx (kcal/mol/Å) | Fy (kcal/mol/Å) | Fz (kcal/mol/Å) | work (kcal/mol) |
| --- | --- | --- | --- | --- | --- | --- | --- | --- | --- | --- |
| C1 | -1.738 | 0.395 | -1.175 | -1.731 | 0.463 | -1.149 | -163.1 | 87.1 | -81.4 | 1.3 |
| S2 | -0.245 | 0.408 | -1.329 | 0.012 | 0.521 | -1.410 | 420.5 | 13.6 | -143.8 | 60.6 |
| O3 | 0.665 | 1.170 | -0.496 | 0.577 | 1.418 | -0.443 | -53.6 | 37.9 | 33.0 | 7.9 |
| O4 | 0.239 | 0.648 | -2.806 | 0.264 | 0.727 | -2.805 | -76.4 | -25.2 | 92.5 | -1.9 |
| C5 | 0.520 | -1.191 | -1.002 | 0.569 | -1.136 | -1.038 | -56.5 | -16.5 | 41.7 | -2.6 |
| S6 | 0.034 | -1.987 | 0.656 | 0.101 | -1.792 | 0.576 | 41.5 | 29.9 | -8.0 | 4.6 |
| S7 | 1.663 | -1.188 | 1.866 | 1.571 | -1.187 | 1.834 | -39.5 | -11.7 | -26.7 | 2.2 |
| C8 | 0.969 | 0.336 | 2.372 | 0.980 | 0.387 | 2.478 | 68.3 | -106.7 | 221.4 | 9.4 |
| Cl9 | -0.491 | 0.243 | 3.487 | -0.535 | 0.260 | 3.399 | 0.9 | -4.8 | -19.4 | 0.8 |
| H10 | -2.256 | -0.241 | -1.761 | -2.171 | -0.259 | -1.831 | -30.3 | -57.5 | -43.5 | 0.8 |
| H11 | -2.084 | 1.392 | -1.544 | -2.087 | 1.465 | -1.380 | 10.3 | -9.4 | 1.5 | -0.2 |
| H12 | -2.026 | 0.398 | -0.275 | -1.932 | 0.216 | -0.111 | -50.3 | -11.9 | 163.3 | 12.1 |
| H13 | -0.076 | -1.675 | -1.707 | 0.145 | -1.796 | -1.796 | -2.9 | -51.7 | -31.9 | 4.2 |
| H14 | 1.601 | -1.260 | -1.101 | 1.652 | -1.105 | -1.149 | -8.1 | 16.1 | -8.8 | 1.3 |
| H15 | 0.875 | 1.115 | 1.856 | 0.826 | 1.093 | 1.672 | -19.8 | 132.1 | -114.7 | 9.6 |
| H16 | 1.789 | 0.676 | 3.370 | 1.759 | 0.725 | 3.156 | -41.1 | -21.4 | -75.2 | 8.1 |

Sum of the work: 118.3 kcal/mol. Energy above the relaxed shape: 120.4 kcal/mol

O=CC/C(O)=C\C1CCC1:

| atom | x (Å) | y (Å) | z (Å) | x0 (Å) | y0 (Å) | z0 (Å) | Fx (kcal/mol/Å) | Fy (kcal/mol/Å) | Fz (kcal/mol/Å) | work (kcal/mol) |
| --- | --- | --- | --- | --- | --- | --- | --- | --- | --- | --- |
| O1 | 2.065 | -3.678 | 0.238 | 1.958 | -3.621 | 0.021 | -148.5 | 57.8 | -0.8 | 9.7 |
| C2 | 0.667 | -3.269 | 0.120 | 0.767 | -3.406 | 0.034 | 259.0 | -145.3 | -24.1 | 23.9 |
| C3 | 0.074 | -2.135 | 0.527 | 0.122 | -2.161 | 0.581 | -30.2 | 96.5 | 49.1 | -0.7 |
| C4 | 1.060 | -0.879 | 0.652 | 1.054 | -1.006 | 0.804 | 37.0 | -354.8 | 119.1 | 31.5 |
| O5 | 2.040 | -1.412 | 1.542 | 2.197 | -1.309 | 1.497 | 53.3 | -6.2 | -12.0 | 4.1 |
| C6 | 0.839 | 0.244 | 0.320 | 0.813 | 0.263 | 0.463 | -28.1 | 278.1 | -87.5 | -3.2 |
| C7 | -0.427 | 0.833 | -0.454 | -0.404 | 0.812 | -0.188 | -0.9 | -120.0 | 252.6 | 34.8 |
| C8 | -1.062 | 1.927 | 0.468 | -1.139 | 1.999 | 0.492 | 23.9 | 24.6 | -104.6 | -1.3 |
| C9 | -1.428 | 2.689 | -0.961 | -1.409 | 2.579 | -0.911 | -30.2 | -189.7 | 23.8 | 10.7 |
| C10 | -0.158 | 1.877 | -1.287 | -0.232 | 1.725 | -1.429 | -216.6 | -113.1 | -237.1 | 33.4 |
| H11 | 0.306 | -4.094 | -0.414 | 0.068 | -4.170 | -0.346 | -39.7 | -16.5 | -14.2 | 4.9 |
| H12 | -0.214 | -2.650 | 1.754 | -0.333 | -2.465 | 1.533 | -3.5 | 49.8 | -76.8 | 13.3 |
| H13 | -0.607 | -1.891 | -0.327 | -0.703 | -1.893 | -0.076 | -21.4 | -8.6 | 36.6 | 5.6 |
| H14 | 2.647 | -2.313 | 1.261 | 2.510 | -2.163 | 1.173 | -75.9 | 72.8 | -5.9 | 10.9 |
| H15 | 1.669 | 0.985 | 0.599 | 1.591 | 0.976 | 0.714 | -31.0 | -18.4 | -12.3 | 0.6 |
| H16 | -1.198 | -0.072 | -0.366 | -1.132 | 0.034 | -0.417 | 29.2 | 50.5 | -42.6 | 4.7 |
| H17 | -1.886 | 1.806 | 0.941 | -1.986 | 1.770 | 1.136 | -121.1 | -36.4 | 82.0 | 14.7 |
| H18 | -0.450 | 2.536 | 1.027 | -0.427 | 2.615 | 1.042 | 45.0 | 24.2 | 24.4 | 1.7 |
| H19 | -2.538 | 2.158 | -1.407 | -2.359 | 2.224 | -1.309 | 84.6 | 49.0 | 25.3 | 10.4 |
| H20 | -1.189 | 3.616 | -1.003 | -1.352 | 3.658 | -1.037 | 1.0 | 146.9 | -10.0 | 3.2 |
| H21 | 0.729 | 2.125 | -1.253 | 0.708 | 2.273 | -1.364 | 191.0 | 81.1 | 6.1 | 3.7 |
| H22 | -0.298 | 1.030 | -2.273 | -0.311 | 1.267 | -2.413 | 23.0 | 77.9 | 8.9 | 8.5 |

Sum of the work: 225.2 kcal/mol. Energy above the relaxed shape: 242.2 kcal/mol

N#CCc1ccnc(-c2ccc([N+](=O)[O-])cc2)n1:

| atom | x (Å) | y (Å) | z (Å) | x0 (Å) | y0 (Å) | z0 (Å) | Fx (kcal/mol/Å) | Fy (kcal/mol/Å) | Fz (kcal/mol/Å) | work (kcal/mol) |
| --- | --- | --- | --- | --- | --- | --- | --- | --- | --- | --- |
| N1 | -1.766 | -5.703 | 1.505 | -1.812 | -5.714 | 1.484 | -0.2 | 28.8 | -17.1 | 0.0 |
| C2 | -1.819 | -4.690 | 0.923 | -1.833 | -4.684 | 0.958 | -4.3 | -39.1 | 14.8 | 0.2 |
| C3 | -1.877 | -3.396 | 0.282 | -1.824 | -3.374 | 0.315 | 66.3 | 20.4 | 1.0 | 2.0 |
| C4 | -0.562 | -2.570 | 0.685 | -0.664 | -2.504 | 0.737 | -54.2 | 45.3 | 30.4 | 5.0 |
| C5 | 0.328 | -2.942 | 1.735 | 0.306 | -2.904 | 1.642 | -38.1 | 11.1 | -73.5 | 4.0 |
| C6 | 1.313 | -2.026 | 1.926 | 1.308 | -1.984 | 1.915 | -12.8 | 38.3 | -19.4 | 0.9 |
| N7 | 1.347 | -0.811 | 1.365 | 1.351 | -0.779 | 1.353 | 39.8 | -14.4 | 19.3 | -0.3 |
| C8 | 0.413 | -0.527 | 0.506 | 0.366 | -0.488 | 0.496 | -5.2 | 85.9 | -20.4 | 1.9 |
| C9 | 0.376 | 0.873 | -0.152 | 0.392 | 0.852 | -0.138 | 49.9 | 0.0 | 38.3 | 0.7 |
| C10 | 1.367 | 1.821 | 0.099 | 1.429 | 1.742 | 0.154 | 57.6 | -155.5 | 107.1 | 10.9 |
| C11 | 1.494 | 2.986 | -0.439 | 1.459 | 2.998 | -0.432 | 16.3 | 138.3 | -43.5 | 0.4 |
| C12 | 0.491 | 3.349 | -1.333 | 0.442 | 3.347 | -1.306 | -27.8 | -6.7 | -18.4 | 0.4 |
| N13 | 0.544 | 4.718 | -1.953 | 0.468 | 4.676 | -1.929 | -78.1 | -118.1 | 9.4 | 5.6 |
| O14 | 1.410 | 5.409 | -1.664 | 1.396 | 5.418 | -1.642 | 108.1 | 89.3 | 29.9 | 0.0 |
| O15 | -0.388 | 4.962 | -2.662 | -0.440 | 4.959 | -2.698 | -37.4 | 21.8 | -38.5 | 1.6 |
| C16 | -0.620 | 2.465 | -1.645 | -0.600 | 2.485 | -1.614 | 73.5 | 123.9 | -2.2 | 1.9 |
| C17 | -0.570 | 1.338 | -0.979 | -0.619 | 1.231 | -1.023 | -132.1 | -157.0 | -33.4 | 12.4 |
| N18 | -0.590 | -1.253 | 0.180 | -0.640 | -1.301 | 0.163 | -36.5 | -119.5 | -6.9 | 3.8 |
| H19 | -2.793 | -2.895 | 0.534 | -2.755 | -2.855 | 0.543 | -2.9 | 11.0 | 3.6 | 0.2 |
| H20 | -1.746 | -3.423 | -0.794 | -1.791 | -3.504 | -0.767 | -12.3 | -11.4 | -5.4 | 0.7 |
| H21 | 0.326 | -3.907 | 2.159 | 0.286 | -3.879 | 2.108 | -1.3 | -18.8 | 11.0 | -0.5 |
| H22 | 2.094 | -2.260 | 2.540 | 2.104 | -2.219 | 2.609 | 44.9 | -7.7 | 39.6 | 1.4 |
| H23 | 2.145 | 1.396 | 0.825 | 2.203 | 1.439 | 0.840 | -21.3 | 24.8 | -22.4 | -0.3 |
| H24 | 2.292 | 3.752 | -0.143 | 2.250 | 3.702 | -0.224 | -28.5 | -32.6 | -15.2 | 2.0 |
| H25 | -1.383 | 2.852 | -2.273 | -1.370 | 2.802 | -2.299 | -11.3 | -5.0 | -9.9 | 0.2 |
| H26 | -1.449 | 0.535 | -1.268 | -1.414 | 0.537 | -1.242 | 48.0 | 46.6 | 21.5 | 1.2 |

Sum of the work: 56.4 kcal/mol. Energy above the relaxed shape: 57.2 kcal/mol

C=C(/C=C/CO)C1CCC1:

| atom | x (Å) | y (Å) | z (Å) | x0 (Å) | y0 (Å) | z0 (Å) | Fx (kcal/mol/Å) | Fy (kcal/mol/Å) | Fz (kcal/mol/Å) | work (kcal/mol) |
| --- | --- | --- | --- | --- | --- | --- | --- | --- | --- | --- |
| C1 | 2.350 | -1.122 | -0.405 | 2.155 | -1.183 | -0.380 | -281.8 | -123.1 | 105.4 | 32.5 |
| C2 | 0.980 | -0.472 | -0.387 | 0.990 | -0.519 | -0.403 | 91.5 | -36.3 | -22.2 | 1.5 |
| C3 | 1.042 | 0.841 | -1.020 | 0.953 | 0.839 | -0.951 | -163.3 | 34.2 | 0.7 | 7.3 |
| C4 | -0.232 | 1.672 | -1.291 | -0.144 | 1.591 | -1.108 | 179.1 | -34.6 | 52.7 | 14.1 |
| C5 | 0.073 | 3.234 | -1.660 | -0.108 | 2.971 | -1.677 | -377.1 | -162.2 | 68.4 | 54.9 |
| O6 | -0.747 | 3.944 | -0.684 | -0.613 | 3.938 | -0.762 | 142.2 | 16.6 | 72.1 | 6.7 |
| C7 | -0.377 | -1.102 | 0.137 | -0.285 | -1.107 | 0.115 | 197.8 | -12.4 | 179.0 | 7.2 |
| C8 | -0.895 | -0.616 | 1.554 | -0.928 | -0.499 | 1.393 | -161.2 | 45.9 | -126.8 | 15.6 |
| C9 | -1.505 | -1.927 | 1.880 | -1.387 | -1.923 | 1.770 | 342.0 | 32.9 | 0.5 | 20.2 |
| C10 | -0.324 | -2.566 | 1.003 | -0.289 | -2.473 | 0.834 | -127.5 | -0.9 | -154.4 | 10.8 |
| H11 | 3.140 | -0.722 | -0.725 | 3.058 | -0.724 | -0.757 | 139.5 | 73.8 | -58.1 | -4.9 |
| H12 | 2.288 | -2.274 | 0.031 | 2.231 | -2.191 | -0.001 | 18.6 | 73.6 | -28.7 | 3.0 |
| H13 | 1.943 | 1.230 | -1.379 | 1.909 | 1.247 | -1.267 | 30.7 | 9.5 | -8.0 | -0.9 |
| H14 | -1.117 | 1.303 | -0.784 | -1.116 | 1.225 | -0.802 | -6.4 | 13.6 | -10.3 | -0.4 |
| H15 | -0.705 | 2.953 | -2.494 | -0.754 | 3.045 | -2.552 | 28.7 | 53.8 | 7.6 | 1.6 |
| H16 | 0.875 | 3.340 | -2.056 | 0.911 | 3.220 | -1.989 | 233.3 | 57.1 | -83.5 | -2.0 |
| H17 | 0.058 | 3.969 | 0.200 | -0.117 | 3.847 | 0.054 | -91.6 | 1.5 | -81.5 | 13.9 |
| H18 | -1.069 | -1.124 | -0.479 | -1.033 | -1.117 | -0.682 | -143.6 | -2.0 | -138.5 | 11.5 |
| H19 | -0.224 | -0.147 | 2.075 | -0.150 | -0.142 | 2.068 | 90.9 | 41.6 | 77.7 | 3.2 |
| H20 | -1.821 | 0.179 | 1.461 | -1.685 | 0.273 | 1.274 | 51.7 | -28.2 | 2.3 | 2.0 |
| H21 | -1.262 | -2.145 | 2.777 | -1.350 | -2.209 | 2.818 | 1.6 | -44.2 | 149.6 | 4.4 |
| H22 | -2.305 | -2.019 | 1.545 | -2.381 | -2.130 | 1.378 | -288.7 | -43.5 | -113.6 | 22.9 |
| H23 | -0.606 | -3.469 | 0.175 | -0.504 | -3.359 | 0.243 | 20.9 | 46.8 | 61.7 | 5.7 |
| H24 | 0.626 | -2.601 | 1.312 | 0.639 | -2.623 | 1.385 | 72.8 | -13.5 | 47.5 | 2.4 |

Sum of the work: 232.8 kcal/mol. Energy above the relaxed shape: 234.8 kcal/mol

FCC[C@H](Cl)c1ccc(Cl)cc1:

| atom | x (Å) | y (Å) | z (Å) | x0 (Å) | y0 (Å) | z0 (Å) | Fx (kcal/mol/Å) | Fy (kcal/mol/Å) | Fz (kcal/mol/Å) | work (kcal/mol) |
| --- | --- | --- | --- | --- | --- | --- | --- | --- | --- | --- |
| F1 | -1.362 | -1.355 | 2.403 | -1.319 | -1.305 | 2.469 | -43.1 | 23.6 | 14.5 | 0.1 |
| C2 | -0.465 | -1.879 | 1.576 | -0.400 | -1.860 | 1.583 | 82.8 | -0.2 | -47.3 | 2.5 |
| C3 | -0.944 | -2.054 | 0.094 | -1.024 | -1.965 | 0.211 | -225.1 | 175.0 | 239.4 | 30.8 |
| C4 | -1.388 | -0.555 | -0.409 | -1.469 | -0.607 | -0.319 | -112.6 | -126.4 | 42.3 | 9.8 |
| Cl5 | -2.289 | -0.965 | -1.954 | -2.277 | -0.860 | -1.907 | 4.3 | 13.7 | 2.5 | 0.8 |
| C6 | -0.365 | 0.340 | -0.519 | -0.340 | 0.375 | -0.446 | 13.5 | 137.0 | 99.1 | 6.2 |
| C7 | 0.639 | 0.142 | -1.285 | 0.665 | 0.205 | -1.399 | 130.2 | -15.2 | -182.3 | 11.6 |
| C8 | 1.750 | 1.174 | -1.571 | 1.738 | 1.082 | -1.461 | -143.7 | -29.3 | 142.4 | 10.0 |
| C9 | 1.694 | 2.084 | -0.541 | 1.805 | 2.136 | -0.558 | 102.5 | 34.0 | -81.8 | 7.3 |
| Cl10 | 3.120 | 3.304 | -0.608 | 3.143 | 3.232 | -0.632 | -33.6 | -23.5 | 8.7 | 0.4 |
| C11 | 0.749 | 2.293 | 0.420 | 0.818 | 2.326 | 0.398 | 93.5 | 110.5 | 31.5 | 4.7 |
| C12 | -0.272 | 1.584 | 0.495 | -0.252 | 1.440 | 0.446 | -122.9 | -197.3 | -74.6 | 14.8 |
| H13 | -0.218 | -2.835 | 1.966 | -0.128 | -2.843 | 1.963 | 7.7 | -23.3 | 5.9 | 0.4 |
| H14 | 0.484 | -1.250 | 1.649 | 0.478 | -1.214 | 1.580 | -26.2 | -14.4 | -5.7 | 0.0 |
| H15 | -1.894 | -2.598 | 0.298 | -1.883 | -2.634 | 0.247 | 14.2 | 1.2 | -24.8 | 0.7 |
| H16 | -0.374 | -2.399 | -0.488 | -0.290 | -2.398 | -0.472 | 187.7 | -120.5 | -182.3 | 6.4 |
| H17 | -2.191 | -0.268 | 0.328 | -2.236 | -0.196 | 0.331 | 19.0 | 0.0 | -22.7 | -0.5 |
| H18 | 0.630 | -0.709 | -2.167 | 0.597 | -0.606 | -2.111 | -3.9 | 41.8 | 60.2 | 3.9 |
| H19 | 2.541 | 0.940 | -2.113 | 2.514 | 0.959 | -2.201 | 74.0 | -13.3 | -60.3 | 1.5 |
| H20 | 0.887 | 3.096 | 1.118 | 0.886 | 3.155 | 1.086 | 7.4 | 7.1 | 4.2 | 0.1 |
| H21 | -1.011 | 1.446 | 1.212 | -1.025 | 1.577 | 1.191 | -25.8 | 19.6 | 31.2 | 1.1 |

Sum of the work: 112.7 kcal/mol. Energy above the relaxed shape: 109.6 kcal/mol